Reaction energies, computed (isolated molecules, 298.15 K, ±1.8 to 5 kJ/mol)

{"reaction": "ClC1CCC1C1CC1 + [H][H] = CC(Cl)C(C)C1CC1", "type": "opening of the four-membered ring with hydrogen", "delta_h_kj_per_mol": -143}
{"reaction": "ClC1CCC1C1CC1 + ClCl = ClC1CC(Cl)C1C1CC1 + Cl", "type": "chlorination of a saturated carbon", "delta_h_kj_per_mol": -129}
{"reaction": "ClC1CCC1C1CC1 + [H][H] = CCCC1CCC1Cl", "type": "opening of the three-membered ring with hydrogen", "delta_h_kj_per_mol": -151}
{"reaction": "ClC1CCC1C1CC1 = C1=CC(C2CC2)C1 + Cl", "type": "loss of hydrogen chloride", "delta_h_kj_per_mol": 90}
{"reaction": "ClC1CCC1C1CC1 = C1=C(C2CC2)CC1 + Cl", "type": "loss of hydrogen chloride", "delta_h_kj_per_mol": 79}
{"reaction": "ClC1CCC1C1CC1 + [H][H] = CC(C)C1CCC1Cl", "type": "opening of the three-membered ring with hydrogen", "delta_h_kj_per_mol": -160}
{"reaction": "ClC1CCC1C1CC1 + ClCl = ClC1CCC1C1CC1Cl + Cl", "type": "chlorination of a saturated carbon", "delta_h_kj_per_mol": -117}
{"reaction": "ClC1CCC1C1CC1 + [H][H] = CCC(CCl)C1CC1", "type": "opening of the four-membered ring with hydrogen", "delta_h_kj_per_mol": -132}
{"reaction": "ClC1CCC1Cc1ccccc1 + O[N+](=O)[O-] = O=[N+]([O-])c1cccc(CC2CCC2Cl)c1 + O", "type": "nitration of the aromatic ring with nitric acid", "delta_h_kj_per_mol": -128}
{"reaction": "ClC1CCC1Cc1ccccc1 + ClCl = Clc1cccc(CC2CCC2Cl)c1 + Cl", "type": "chlorination of the aromatic ring", "delta_h_kj_per_mol": -124}
{"reaction": "ClC1CCC1Cc1ccccc1 + ClCl = Clc1ccc(CC2CCC2Cl)cc1 + Cl", "type": "chlorination of the aromatic ring", "delta_h_kj_per_mol": -123}
{"reaction": "ClC1CCC1Cc1ccccc1 = C1=C(Cc2ccccc2)CC1 + Cl", "type": "loss of hydrogen chloride", "delta_h_kj_per_mol": 81}
{"reaction": "ClC1CCC1Cc1ccccc1 + [H][H] = CCC(Cl)CCc1ccccc1", "type": "opening of the four-membered ring with hydrogen", "delta_h_kj_per_mol": -141}
{"reaction": "ClC1CCC1Cc1ccccc1 + O[N+](=O)[O-] = O=[N+]([O-])c1ccccc1CC1CCC1Cl + O", "type": "nitration of the aromatic ring with nitric acid", "delta_h_kj_per_mol": -117}
{"reaction": "ClC1CCC1Cc1ccccc1 + [H][H] = CC(Cl)C(C)Cc1ccccc1", "type": "opening of the four-membered ring with hydrogen", "delta_h_kj_per_mol": -145}
{"reaction": "ClC1CCC1Cc1ccccc1 = C1=CC(Cc2ccccc2)C1 + Cl", "type": "loss of hydrogen chloride", "delta_h_kj_per_mol": 90}
{"reaction": "ClCC1CCC1 + [H][H] = CCCCCCl", "type": "opening of the four-membered ring with hydrogen", "delta_h_kj_per_mol": -141}
{"reaction": "ClCC1CCC1 + ClCl = ClCC1(Cl)CCC1 + Cl", "type": "chlorination of a saturated carbon", "delta_h_kj_per_mol": -134}
{"reaction": "ClCC1CCC1 + [H][H] = CCC(C)CCl", "type": "opening of the four-membered ring with hydrogen", "delta_h_kj_per_mol": -147}
{"reaction": "ClCC1CCC1 + O = OCC1CCC1 + Cl", "type": "exchange of chlorine for hydroxyl", "delta_h_kj_per_mol": 29}
{"reaction": "ClCC1CCC1 + C = CC1CCC1 + CCl", "type": "exchange of groups with methane", "delta_h_kj_per_mol": 21}
{"reaction": "ClCC1CCC1 = C=C1CCC1 + Cl", "type": "loss of hydrogen chloride", "delta_h_kj_per_mol": 65}
{"reaction": "ClCC1CCC1 + ClCl = ClC(Cl)C1CCC1 + Cl", "type": "chlorination of a saturated carbon", "delta_h_kj_per_mol": -119}
{"reaction": "Clc1ccc(C2CCC2C2CCC2)cc1 + [H][H] = CC(c1ccc(Cl)cc1)C(C)C1CCC1", "type": "opening of the four-membered ring with hydrogen", "delta_h_kj_per_mol": -138}
{"reaction": "Clc1ccc(C2CCC2C2CCC2)cc1 + ClCl = Clc1ccc(C2CCC2C2CCC2)cc1Cl + Cl", "type": "chlorination of the aromatic ring", "delta_h_kj_per_mol": -115}
{"reaction": "Clc1ccc(C2CCC2C2CCC2)cc1 + ClCl = Clc1ccc(C2CCC2C2CCC2)c(Cl)c1 + Cl", "type": "chlorination of the aromatic ring", "delta_h_kj_per_mol": -120}
{"reaction": "Clc1ccc(C2CCC2C2CCC2)cc1 + O[N+](=O)[O-] = O=[N+]([O-])c1cc(C2CCC2C2CCC2)ccc1Cl + O", "type": "nitration of the aromatic ring with nitric acid", "delta_h_kj_per_mol": -100}
{"reaction": "Clc1ccc(C2CCC2C2CCC2)cc1 + ClCl = Clc1ccc(C2(Cl)CCC2C2CCC2)cc1 + Cl", "type": "chlorination of a saturated carbon", "delta_h_kj_per_mol": -129}
{"reaction": "Clc1ccc(C2CCC2C2CCC2)cc1 + O[N+](=O)[O-] = O=[N+]([O-])c1cc(Cl)ccc1C1CCC1C1CCC1 + O", "type": "nitration of the aromatic ring with nitric acid", "delta_h_kj_per_mol": -112}
{"reaction": "Clc1ccc(C2CCC2C2CCC2)cc1 + [H][H] = CCC(Cc1ccc(Cl)cc1)C1CCC1", "type": "opening of the four-membered ring with hydrogen", "delta_h_kj_per_mol": -135}
{"reaction": "Clc1ccc(C2CCC2C2CCC2)cc1 + ClCl = Clc1ccc(C2CCC2(Cl)C2CCC2)cc1 + Cl", "type": "chlorination of a saturated carbon", "delta_h_kj_per_mol": -143}
{"reaction": "FC(F)(F)C1CCC1C(F)(F)F + [H][H] = CC(C(C)C(F)(F)F)C(F)(F)F", "type": "opening of the four-membered ring with hydrogen", "delta_h_kj_per_mol": -136}
{"reaction": "FC(F)(F)C1CCC1C(F)(F)F + [H][H] = CCC(CC(F)(F)F)C(F)(F)F", "type": "opening of the four-membered ring with hydrogen", "delta_h_kj_per_mol": -130}
{"reaction": "FC(F)(F)C1CCC1C(F)(F)F + C = CC1CCC1C(F)(F)F + FC(F)F", "type": "exchange of groups with methane", "delta_h_kj_per_mol": 32}
{"reaction": "FC(F)(F)C1CCC1C(F)(F)F + ClCl = FC(F)(F)C1CC(Cl)C1C(F)(F)F + Cl", "type": "chlorination of a saturated carbon", "delta_h_kj_per_mol": -121}
{"reaction": "FC(F)(F)C1CCC1C(F)(F)F + ClCl = FC(F)(F)C1CCC1(Cl)C(F)(F)F + Cl", "type": "chlorination of a saturated carbon", "delta_h_kj_per_mol": -100}
{"reaction": "FC(F)(F)OC1CCC1C1CC1 + [H][H] = CC(C)C1CCC1OC(F)(F)F", "type": "opening of the three-membered ring with hydrogen", "delta_h_kj_per_mol": -160}
{"reaction": "FC(F)(F)OC1CCC1C1CC1 + [H][H] = CC(OC(F)(F)F)C(C)C1CC1", "type": "opening of the four-membered ring with hydrogen", "delta_h_kj_per_mol": -142}
{"reaction": "FC(F)(F)OC1CCC1C1CC1 + [H][H] = CCC(CC1CC1)OC(F)(F)F", "type": "opening of the four-membered ring with hydrogen", "delta_h_kj_per_mol": -137}
{"reaction": "FC(F)(F)OC1CCC1C1CC1 + [H][H] = CCCC1CCC1OC(F)(F)F", "type": "opening of the three-membered ring with hydrogen", "delta_h_kj_per_mol": -152}
{"reaction": "FC(F)(F)OC1CCC1C1CC1 + ClCl = FC(F)(F)OC1(Cl)CCC1C1CC1 + Cl", "type": "chlorination of a saturated carbon", "delta_h_kj_per_mol": -121}
{"reaction": "FC(F)(F)OC1CCC1C1CC1 + ClCl = FC(F)(F)OC1C(Cl)CC1C1CC1 + Cl", "type": "chlorination of a saturated carbon", "delta_h_kj_per_mol": -126}
{"reaction": "FC(F)(F)c1ccc(C2CCC2)cc1 + ClCl = FC(F)(F)c1ccc(C2CCC2)cc1Cl + Cl", "type": "chlorination of the aromatic ring", "delta_h_kj_per_mol": -111}
{"reaction": "FC(F)(F)c1ccc(C2CCC2)cc1 + ClCl = FC(F)(F)c1ccc(C2CCC2)c(Cl)c1 + Cl", "type": "chlorination of the aromatic ring", "delta_h_kj_per_mol": -121}
{"reaction": "FC(F)(F)c1ccc(C2CCC2)cc1 + C = Cc1ccc(C2CCC2)cc1 + FC(F)F", "type": "exchange of groups with methane", "delta_h_kj_per_mol": 25}
{"reaction": "FC(F)(F)c1ccc(C2CCC2)cc1 + [H][H] = CCCCc1ccc(C(F)(F)F)cc1", "type": "opening of the four-membered ring with hydrogen", "delta_h_kj_per_mol": -143}
{"reaction": "FC(F)(F)c1ccc(C2CCC2)cc1 + [H][H] = CCC(C)c1ccc(C(F)(F)F)cc1", "type": "opening of the four-membered ring with hydrogen", "delta_h_kj_per_mol": -148}
{"reaction": "FC(F)(F)c1ccc(C2CCC2)cc1 + ClCl = FC(F)(F)c1ccc(C2CCC2Cl)cc1 + Cl", "type": "chlorination of a saturated carbon", "delta_h_kj_per_mol": -136}
{"reaction": "FC(F)(F)c1ccc(C2CCC2)cc1 + O[N+](=O)[O-] = O=[N+]([O-])c1cc(C2CCC2)ccc1C(F)(F)F + O", "type": "nitration of the aromatic ring with nitric acid", "delta_h_kj_per_mol": -95}
{"reaction": "FC(F)(F)c1ccc(C2CCC2)cc1 + O[N+](=O)[O-] = O=[N+]([O-])c1cc(C(F)(F)F)ccc1C1CCC1 + O", "type": "nitration of the aromatic ring with nitric acid", "delta_h_kj_per_mol": -112}
{"reaction": "FC(F)(F)c1ccc(C2CCC2C(F)(F)F)cc1 + [H][H] = CC(c1ccc(C(F)(F)F)cc1)C(C)C(F)(F)F", "type": "opening of the four-membered ring with hydrogen", "delta_h_kj_per_mol": -135}
{"reaction": "FC(F)(F)c1ccc(C2CCC2C(F)(F)F)cc1 + ClCl = FC(F)(F)c1ccc(C2C(Cl)CC2C(F)(F)F)cc1 + Cl", "type": "chlorination of a saturated carbon", "delta_h_kj_per_mol": -130}
{"reaction": "FC(F)(F)c1ccc(C2CCC2C(F)(F)F)cc1 + C = Cc1ccc(C2CCC2C(F)(F)F)cc1 + FC(F)F", "type": "exchange of groups with methane", "delta_h_kj_per_mol": 22}
{"reaction": "FC(F)(F)c1ccc(C2CCC2C(F)(F)F)cc1 + ClCl = FC(F)(F)c1ccc(C2CCC2C(F)(F)F)c(Cl)c1 + Cl", "type": "chlorination of the aromatic ring", "delta_h_kj_per_mol": -120}
{"reaction": "FC(F)(F)c1ccc(C2CCC2C(F)(F)F)cc1 + ClCl = FC(F)(F)c1ccc(C2CCC2C(F)(F)F)cc1Cl + Cl", "type": "chlorination of the aromatic ring", "delta_h_kj_per_mol": -110}
{"reaction": "FC(F)(F)c1ccc(C2CCC2C(F)(F)F)cc1 + O[N+](=O)[O-] = O=[N+]([O-])c1cc(C2CCC2C(F)(F)F)ccc1C(F)(F)F + O", "type": "nitration of the aromatic ring with nitric acid", "delta_h_kj_per_mol": -93}
{"reaction": "FC(F)(F)c1ccc(C2CCC2C(F)(F)F)cc1 + O[N+](=O)[O-] = O=[N+]([O-])c1cc(C(F)(F)F)ccc1C1CCC1C(F)(F)F + O", "type": "nitration of the aromatic ring with nitric acid", "delta_h_kj_per_mol": -110}
{"reaction": "FC(F)(F)c1ccc(C2CCC2C(F)(F)F)cc1 + [H][H] = CCC(CC(F)(F)F)c1ccc(C(F)(F)F)cc1", "type": "opening of the four-membered ring with hydrogen", "delta_h_kj_per_mol": -134}